Calculated acidities (isolated molecules, 298.15 K, ±2 kJ/mol)

**CCc1ccncc1S**

ion formed	atom	deprotonation enthalpy (kJ/mol)
CCc1ccncc1[S-]	S	1395.6

**C=CCNC(=O)CCN**

ion formed	atom	deprotonation enthalpy (kJ/mol)
C=CC[N-]C(=O)CCN	N	1485.7
C=CCNC(=O)[CH-]CN	C	1551.6

**Nc1ccncc1C(F)(F)F**

ion formed	atom	deprotonation enthalpy (kJ/mol)
[NH-]c1ccncc1C(F)(F)F	N	1455.7